# Conformers of S=COc1ccccc1 (computed, isolated molecules, atoms numbered as in the SMILES, hydrogens last, from a machine-learned potential, ±0.4 kJ/mol)

conformer,shape,relative energy (kJ/mol)
1,S1-C2-O3-C4 0°; C2-O3-C4-C5 91°,0.0
2,S1-C2-O3-C4 180°; C2-O3-C4-C5 92°,10.8

15
S=COc1ccccc1 conformer 1, 0.0 kJ/mol
S -1.2813 1.4720 -2.4409
C -0.9582 -0.0958 -2.6467
O -0.4135 -0.9502 -1.7706
C -0.0686 -0.4628 -0.5051
C -1.0003 -0.5350 0.5149
C -0.6303 -0.1108 1.7861
C 0.6528 0.3737 2.0171
C 1.5725 0.4338 0.9755
C 1.2143 0.0125 -0.3001
H -1.1637 -0.6332 -3.5666
H -1.9919 -0.9109 0.3093
H -1.3463 -0.1582 2.5938
H 0.9355 0.7020 3.0067
H 2.5697 0.8100 1.1528
H 1.9092 0.0529 -1.1260

15
S=COc1ccccc1 conformer 2, 10.8 kJ/mol
S -0.6856 -4.2333 -0.7103
C -0.5512 -2.6320 -0.6235
O 0.1165 -1.9982 0.3543
C 0.1394 -0.6041 0.2689
C -0.8456 0.1242 0.9159
C -0.7959 1.5131 0.8594
C 0.2286 2.1499 0.1667
C 1.2092 1.3987 -0.4726
C 1.1701 0.0092 -0.4244
H -0.9928 -1.9530 -1.3519
H -1.6273 -0.3938 1.4523
H -1.5583 2.0950 1.3568
H 0.2639 3.2288 0.1268
H 2.0063 1.8917 -1.0099
H 1.9226 -0.5962 -0.9085